One bond to hydrogen stretched or pressed, calculated positions (Å) and forces (eV/Å, ±0.009). Atoms in the order of the SMILES, hydrogens last

| molecule | bond | relaxed length (Å) | length (Å) | force on H, away from its neighbour (eV/Å) | energy above the relaxed shape (eV) |
| --- | --- | --- | --- | --- | --- |
| NC/C=C/OCc1ccco1 | C2–H14 | 1.097 | 1.009 | 3.554 | 0.143 |

NC/C=C/OCc1ccco1:

Positions:
N1 0.329 2.006 3.797
C2 -0.820 1.323 3.201
C3 -0.503 0.925 1.795
C4 -0.532 -0.353 1.413
O5 -0.269 -0.859 0.182
C6 0.072 0.089 -0.806
C7 0.292 -0.658 -2.071
C8 0.194 -1.964 -2.413
C9 0.534 -2.031 -3.805
C10 0.809 -0.764 -4.189
O11 0.667 0.094 -3.139
H12 1.106 1.364 3.878
H13 0.107 2.327 4.730
H14 -1.122 0.509 3.715
H15 -1.652 2.030 3.204
H16 -0.226 1.720 1.117
H17 -0.792 -1.148 2.098
H18 0.976 0.632 -0.518
H19 -0.735 0.819 -0.926
H20 -0.086 -2.766 -1.756
H21 0.568 -2.907 -4.429
H22 1.105 -0.319 -5.120

Forces:
N1 0.052 0.110 0.042
C2 0.888 2.673 -1.773
C3 0.016 0.103 -0.053
C4 0.003 0.018 0.012
O5 -0.001 -0.004 -0.005
C6 -0.027 -0.021 -0.009
C7 0.003 -0.021 0.002
C8 -0.004 0.013 0.000
C9 -0.005 -0.051 -0.005
C10 0.012 0.021 -0.031
O11 -0.005 0.026 0.012
H12 0.021 -0.025 0.007
H13 0.010 -0.017 -0.020
H14 -1.019 -2.867 1.838
H15 0.033 0.051 -0.044
H16 0.001 -0.022 -0.008
H17 -0.006 -0.008 0.001
H18 0.023 0.013 0.009
H19 0.003 0.002 0.005
H20 0.002 -0.006 0.006
H21 0.000 0.018 0.007
H22 0.000 -0.005 0.010